Calculated vibrations (gas phase, harmonic)

C=CCc1nnc(N(C)C/C(F)=N/[C@H]2O[C@]2(S)NN)o1, C10H15FN6O2S:

Harmonic vibrations (cm^-1): 25, 39, 44, 55, 58, 67, 77, 96, 99, 126, 137, 159, 197, 202, 226, 235, 282, 292, 312, 326, 350, 366, 391, 404, 410, 421, 467, 495, 534, 542, 595, 616, 635, 665, 683, 706, 748, 773, 804, 811, 907, 914, 925, 941, 948, 952, 966, 982, 985, 994, 1025, 1028, 1076, 1110, 1129, 1131, 1158, 1168, 1185, 1192, 1227, 1229, 1267, 1298, 1306, 1314, 1328, 1336, 1344, 1401, 1445, 1452, 1458, 1461, 1471, 1482, 1492, 1516, 1521, 1623, 1674, 1685, 1696, 1806, 2702, 3039, 3051, 3070, 3109, 3116, 3121, 3129, 3144, 3161, 3170, 3239, 3452, 3551, 3576
Zero-point energy: 168.2 kcal/mol
Entropy at 298.15 K (vibrations below 60 cm^-1 counted as 60): 629.5 J/(mol K)
Rotational constants (GHz): 0.357, 0.269, 0.214

C=CCc1nnc(N(C)C/C(F)=N\[C@H]2O[C@]2(S)NN)o1, C10H15FN6O2S:

Harmonic vibrations (cm^-1): 18, 30, 53, 58, 72, 89, 90, 99, 133, 140, 152, 166, 175, 194, 212, 221, 245, 273, 301, 313, 341, 352, 370, 402, 404, 436, 454, 465, 544, 564, 588, 610, 628, 660, 686, 731, 750, 761, 782, 792, 858, 907, 924, 929, 942, 946, 964, 982, 998, 1003, 1018, 1025, 1077, 1081, 1140, 1144, 1151, 1158, 1178, 1211, 1224, 1232, 1251, 1287, 1308, 1312, 1325, 1332, 1380, 1400, 1454, 1462, 1469, 1474, 1478, 1484, 1500, 1517, 1522, 1622, 1676, 1682, 1700, 1775, 2725, 3027, 3031, 3078, 3084, 3106, 3143, 3144, 3160, 3162, 3181, 3240, 3466, 3477, 3611
Zero-point energy: 168.0 kcal/mol
Entropy at 298.15 K (vibrations below 60 cm^-1 counted as 60): 625.3 J/(mol K)
Rotational constants (GHz): 0.397, 0.269, 0.194